Computed reaction enthalpies from bond strengths (gas phase, 298.15 K, bond dissociation enthalpies in kJ/mol, ±2 kJ/mol)

C=COCC=CCF + O → OOCC=CCF + C=C
Broken: O-C in C=COCC=CCF 421.4, O-H in O 496.4
Formed: O-O in OOCC=CCF 183.9, C-H in C=C 462.1
ΔH = 917.8 - 646.0 = 271.8 kJ/mol

C=COCC=CCl + [H][H] → OCC=CCl + C=C
Broken: O-C in C=COCC=CCl 423.0, H-H in [H][H] 435.4
Formed: O-H in OCC=CCl 441.0, C-H in C=C 462.1
ΔH = 858.4 - 903.1 = -44.7 kJ/mol

C=COCC=COC + OO → COC=CCOO + C=CO
Broken: O-C in C=COCC=COC 423.8, O-O in OO 209.5
Formed: O-O in COC=CCOO 189.9, C-O in C=CO 458.8
ΔH = 633.3 - 648.7 = -15.4 kJ/mol

C=COCC=CS(C)=O + Cl → CS(=O)C=CCCl + C=CO
Broken: C-O in C=COCC=CS(C)=O 213.3, Cl-H in Cl 431.1
Formed: C-Cl in CS(=O)C=CCCl 289.2, O-H in C=CO 357.9
ΔH = 644.4 - 647.1 = -2.7 kJ/mol